A molecule relaxed and distorted: computed positions (Å); atoms in the order of the SMILES, hydrogens last

## N/C=C/[C@@H](C=O)c1ccccc1

Relaxed:
N1: at (-1.78, 0.18, -3.10)
C2: at (-1.03, -0.03, -1.95)
C3: at (0.20, -0.56, -1.92)
C4: at (0.94, -0.90, -0.66)
C5: at (2.41, -0.51, -0.75)
O6: at (2.93, 0.02, -1.70)
C7: at (0.36, -0.30, 0.60)
C8: at (0.48, 1.07, 0.84)
C9: at (-0.07, 1.63, 1.99)
C10: at (-0.75, 0.83, 2.90)
C11: at (-0.87, -0.53, 2.67)
C12: at (-0.32, -1.09, 1.52)
H13: at (-1.25, 0.18, -3.95)
H14: at (-2.39, 0.99, -3.05)
H15: at (-1.54, 0.21, -1.03)
H16: at (0.71, -0.78, -2.85)
H17: at (0.96, -1.99, -0.52)
H18: at (2.99, -0.76, 0.15)
H19: at (1.00, 1.69, 0.12)
H20: at (0.04, 2.69, 2.17)
H21: at (-1.17, 1.27, 3.79)
H22: at (-1.40, -1.16, 3.37)
H23: at (-0.42, -2.16, 1.34)

9.13 eV higher:
N1: at (-1.67, 0.06, -2.96)
C2: at (-0.88, -0.04, -1.85)
C3: at (0.11, -0.58, -2.03)
C4: at (0.97, -0.95, -0.60)
C5: at (2.29, -0.58, -0.65)
O6: at (3.07, 0.01, -1.80)
C7: at (0.45, -0.34, 0.50)
C8: at (0.60, 1.04, 0.96)
C9: at (-0.12, 1.62, 1.92)
C10: at (-0.84, 0.75, 2.95)
C11: at (-0.87, -0.57, 2.61)
C12: at (-0.22, -1.14, 1.61)
H13: at (-1.19, 0.15, -3.95)
H14: at (-2.30, 0.99, -2.93)
H15: at (-1.72, 0.28, -0.98)
H16: at (0.84, -0.82, -2.93)
H17: at (0.87, -2.02, -0.54)
H18: at (3.05, -0.67, 0.23)
H19: at (0.85, 1.80, -0.04)
H20: at (0.03, 2.65, 2.13)
H21: at (-1.02, 1.30, 3.70)
H22: at (-1.45, -1.26, 3.23)
H23: at (-0.22, -2.22, 1.31)